## Effects of one substituent, computed (gas phase, 298.15 K, ±2 kJ/mol)

### Bond dissociation enthalpy

substituent: molecule | product | bond dissociation enthalpy (kJ/mol)
- amino: CSCC(=O)N(C)CN | CSCC(=O)[N]CN + [CH3] | 375.7
- dimethylamino: CSCC(=O)N(C)CN(C)C | CSCC(=O)[N]CN(C)C + [CH3] | 370.8
- cyclopropyl: CSCC(=O)N(C)CC1CC1 | CSCC(=O)[N]CC1CC1 + [CH3] | 372.3
- methoxy: COCN(C)C(=O)CSC | COC[N]C(=O)CSC + [CH3] | 379.1
- trifluoromethyl: CSCC(=O)N(C)CC(F)(F)F | CSCC(=O)[N]CC(F)(F)F + [CH3] | 375.7

- cyano: C#CCC(=O)c1cccc(C#N)c1 | C#CCC(=O)c1cc[c]c(C#N)c1 + [H] | 480.0
- hydroxymethyl: C#CCC(=O)c1cccc(CO)c1 | C#CCC(=O)c1cc[c]c(CO)c1 + [H] | 473.6
- chloro: C#CCC(=O)c1cccc(Cl)c1 | C#CCC(=O)c1cc[c]c(Cl)c1 + [H] | 479.5
- hydroxy: C#CCC(=O)c1cccc(O)c1 | C#CCC(=O)c1cc[c]c(O)c1 + [H] | 477.4
- dimethylamino: C#CCC(=O)c1cccc(N(C)C)c1 | C#CCC(=O)c1cc[c]c(N(C)C)c1 + [H] | 465.6

### Proton affinity

substituent: molecule | product | proton affinity (kJ/mol)
- mercapto: NCC(CS)CCO | [NH3+]CC(CS)CCO | 977.0
- propargyl: C#CCCC(CN)CCO | C#CCCC(C[NH3+])CCO | 990.6
- carboxy: NCC(CCO)CC(=O)O | [NH3+]CC(CCO)CC(=O)O | 985.6
- methoxycarbonyl: COC(=O)CC(CN)CCO | COC(=O)CC(C[NH3+])CCO | 1012.9
- H: CC(CN)CCO | CC(C[NH3+])CCO | 964.0